Bonds broken and formed (calculated, isolated molecules, 298.15 K, bond dissociation enthalpies in kJ/mol, ±2 kJ/mol)

Oc1ncccn1 + bromine, BrBr → Oc1nccc(Br)n1 + hydrogen bromide, Br; broken C-H in Oc1ncccn1 447.7, Br-Br in bromine, BrBr 192.5; formed C-Br in Oc1nccc(Br)n1 321.5, H-Br in hydrogen bromide, Br 364.7; ΔH 640.2 - 686.2 = -46.0 kJ/mol

c1ccc(-c2ncccn2)cc1 + bromine, BrBr → Brc1cnc(-c2ccccc2)nc1 + hydrogen bromide, Br; broken C-H in c1ccc(-c2ncccn2)cc1 480.4, Br-Br in bromine, BrBr 192.5; formed C-Br in Brc1cnc(-c2ccccc2)nc1 345.8, H-Br in hydrogen bromide, Br 364.7; ΔH 672.9 - 710.5 = -37.6 kJ/mol